## Conformers, calculated (isolated molecules, atoms numbered as in the SMILES, hydrogens last, ±0.1 kcal/mol)

### C=C(/C=C\c1ccc(N)cc1)C(C)=O

| conformer | shape | energy above the lowest (kcal/mol) |
| --- | --- | --- |
| 1 | C1-C2-C3-C4 -152°; C3-C4-C5-C6 -143°; C7-C8-N9-H21 -159°; C1-C2-C12-C13 -139° | 0.00 |
| 2 | C1-C2-C3-C4 -40°; C3-C4-C5-C6 -44°; C7-C8-N9-H21 -27°; C1-C2-C12-C13 3° | 0.62 |
| 3 | C1-C2-C3-C4 -40°; C3-C4-C5-C6 -45°; C7-C8-N9-H21 158°; C1-C2-C12-C13 1° | 0.74 |
| 4 | C1-C2-C3-C4 -52°; C3-C4-C5-C6 149°; C7-C8-N9-H21 26°; C1-C2-C12-C13 -173° | 1.70 |

### C=C(/C=C/c1ccc(N)cc1)CC

| conformer | shape | energy above the lowest (kcal/mol) |
| --- | --- | --- |
| 1 | C1-C2-C3-C4 -180°; C3-C4-C5-C6 -173°; C7-C8-N9-H20 26°; C1-C2-C12-C13 0° | 0.00 |
| 2 | C1-C2-C3-C4 176°; C3-C4-C5-C6 -3°; C7-C8-N9-H20 157°; C1-C2-C12-C13 104° | 0.15 |
| 3 | C1-C2-C3-C4 34°; C3-C4-C5-C6 -169°; C7-C8-N9-H20 26°; C1-C2-C12-C13 -116° | 2.41 |
| 4 | C1-C2-C3-C4 -35°; C3-C4-C5-C6 -14°; C7-C8-N9-H20 -27°; C1-C2-C12-C13 0° | 2.66 |